## Proton affinities (calculated, gas phase, 298.15 K, machine-learned potential, ±0.5 kcal/mol)

### CN=C(CP(C)C)P(C)C

| ion formed | atom | proton affinity (kcal/mol) |
| --- | --- | --- |
| C[NH+]=C(CP(C)C)P(C)C | N | 237.7 |
| CN=C(C[PH+](C)C)P(C)C | P | 236.5 |

### C=Cc1ccccc1C(N)=O

| ion formed | atom | proton affinity (kcal/mol) |
| --- | --- | --- |
| C=Cc1ccccc1C(N)=[OH+] | O | 216.9 |

### CC(C)(C)CC(=O)NCC1CC1

| ion formed | atom | proton affinity (kcal/mol) |
| --- | --- | --- |
| CC(C)(C)CC(=[OH+])NCC1CC1 | O | 220.1 |

### CC(C)c1ccnc(Br)n1

| ion formed | atom | proton affinity (kcal/mol) |
| --- | --- | --- |
| CC(C)c1ccnc(Br)[nH+]1 | N | 215.2 |
| CC(C)c1cc[nH+]c(Br)n1 | N | 215.2 |

### CC(=O)NN1CCOC(Cc2ccccc2)C1

| ion formed | atom | proton affinity (kcal/mol) |
| --- | --- | --- |
| CC(=O)N[NH+]1CCOC(Cc2ccccc2)C1 | N | 224.6 |
| CC(=[OH+])NN1CCOC(Cc2ccccc2)C1 | O | 222.5 |

### COc1ccc(CC(=O)OP(=O)(O)O)cc1

| ion formed | atom | proton affinity (kcal/mol) |
| --- | --- | --- |
| COc1ccc(CC(=O)OP(O)(O)=[OH+])cc1 | O | 209.0 |
| COc1ccc(CC(=[OH+])OP(=O)(O)O)cc1 | O | 202.8 |
| C[OH+]c1ccc(CC(=O)OP(=O)(O)O)cc1 | O | 189.0 |

### COCC(O)CC(C)(C)C

| ion formed | atom | proton affinity (kcal/mol) |
| --- | --- | --- |
| C[OH+]CC(O)CC(C)(C)C | O | 203.1 |
| COCC([OH2+])CC(C)(C)C | O | 202.6 |